Electron affinities of radicals (calculated, isolated molecules, 298.15 K, from a machine-learned potential, ±0.02 eV):

radical: anion, electron affinity (eV)
[CH2]C(=O)c1cccc(C=CCS)c1: [CH2-]C(=O)c1cccc(C=CCS)c1, 2.205
CC(=O)c1cccc(C=CC[S])c1: CC(=O)c1cccc(C=CC[S-])c1, 2.614
C=Cc1cccc(O[CH]C=O)c1: C=Cc1cccc(O[CH-]C=O)c1, 1.967
[O]N=Cc1cocn1: [O-]N=Cc1cocn1, 2.010
[C]#Cc1nc2ccc(C(C)C)cc2[nH]1: [C-]#Cc1nc2ccc(C(C)C)cc2[nH]1, 3.542
C#CC1=Nc2ccc(C(C)C)cc2[N]1: C#Cc1nc2ccc(C(C)C)cc2[n-]1, 3.287
C[N]c1nn[nH]c1CCC(C(=O)OC)c1onc(P(C)CF)c1C: C[N-]c1nn[nH]c1CCC(C(=O)OC)c1onc(P(C)CF)c1C, 1.812
CNC1=C(CCC(C(=O)OC)c2onc(P(C)CF)c2C)[N]N=N1: CNc1nn[n-]c1CCC(C(=O)OC)c1onc(P(C)CF)c1C, 2.509
CNc1nn[nH]c1CC[C](C(=O)OC)c1onc(P(C)CF)c1C: CNc1nn[nH]c1CC[C-](C(=O)OC)c1onc(P(C)CF)c1C, 2.645
[C]#CC1CCC(SC)C1: [C-]#CC1CCC(SC)C1, 3.149
[O]C(=O)CC(=O)OCF: O=C([O-])CC(=O)OCF, 4.021
O=C(O)[CH]C(=O)OCF: O=C(O)[CH-]C(=O)OCF, 3.439